Computed positions (Å), a relaxed molecule. Atoms in the order of the SMILES, hydrogens last

atom x y z
C1 -0.315 3.250 -0.273
S2 0.044 1.718 -1.150
C3 0.698 0.789 0.268
C4 1.281 -0.534 -0.203
N5 0.187 -1.428 -0.560
N6 0.604 -2.612 -1.166
O7 1.684 -2.594 -1.730
O8 -0.166 -3.555 -1.123
C9 -0.801 -1.619 0.497
C10 -1.306 -0.252 0.910
O11 -0.241 0.601 1.303
H12 0.593 3.667 0.156
H13 -0.718 3.948 -1.003
H14 -1.049 3.078 0.508
H15 1.496 1.386 0.709
H16 1.876 -0.967 0.608
H17 1.916 -0.382 -1.069
H18 -1.619 -2.217 0.110
H19 -0.349 -2.137 1.349
H20 -1.957 -0.342 1.775
H21 -1.857 0.203 0.084

Bonds of each atom but hydrogen, with their lengths:
C1: S2 1.801, H12 1.087, H13 1.087, H14 1.085
S2: C1 1.801, C3 1.817
C3: S2 1.817, C4 1.521, O11 1.410, H15 1.090
C4: C3 1.521, N5 1.457, H16 1.095, H17 1.085
N5: C4 1.457, N6 1.394, C9 1.459
N6: N5 1.394, O7 1.219, O8 1.218
O7: N6 1.219
O8: N6 1.218
C9: N5 1.459, C10 1.515, H18 1.085, H19 1.095
C10: C9 1.515, O11 1.420, H20 1.086, H21 1.092
O11: C3 1.410, C10 1.420

Double bond: N6=O7

SMILES: CS[C@@H]1CN([N+](=O)[O-])CCO1